## Reaction enthalpies from bond strengths, calculated (gas phase, 298.15 K, bond dissociation enthalpies in kcal/mol, machine-learned potential, ±0.5 kcal/mol)

NC(C=O)C(=O)NCF + methane, C -> CC(N)C=O + O=CNCF: ΔH 11.4 kcal/mol
  broken: C-C in NC(C=O)C(=O)NCF 66.6, C-H in methane, C 104.7
  formed: C-C in CC(N)C=O 65.4, C-H in O=CNCF 94.5

COC(CC1CC1)(OC)C(=O)O + hydrogen, [H][H] -> COC(CC1CC1)C(=O)O + methanol, CO: ΔH -9.8 kcal/mol
  broken: C-O in COC(CC1CC1)(OC)C(=O)O 77.5, H-H in hydrogen, [H][H] 104.1
  formed: C-H in COC(CC1CC1)C(=O)O 86.7, O-H in methanol, CO 104.7

C#Cc1cccnc1ON=O + methane, C -> C#Cc1cccnc1C + O=NO: ΔH -4.0 kcal/mol
  broken: C-O in C#Cc1cccnc1ON=O 71.6, C-H in methane, C 104.7
  formed: C-C in C#Cc1cccnc1C 101.4, O-H in O=NO 78.9